## Computed electron affinities of radicals (isolated molecules, 298.15 K, ±0.5 kcal/mol)

radical: anion | electron affinity (kcal/mol)
BrC1CCC[N]C1: BrC1CCC[N-]C1 | 25.0
O=C1[CH]C(c2ccc(Cl)cc2)N1: O=C1[CH-]C(c2ccc(Cl)cc2)N1 | 48.7
CSC1=CC=C(CCO)[N]1: CSc1ccc(CCO)[n-]1 | 54.7
O=C1CC(c2ccc(Cl)cc2)[N]1: O=C1CC(c2ccc(Cl)cc2)[N-]1 | 73.2